Calculated reaction enthalpies from bond strengths (isolated molecules, 298.15 K, bond dissociation enthalpies in kJ/mol, ±2 kJ/mol)

C#CC(C)CCC(C)=O + Br -> CC(=O)CCC(C)Br + C#C; broken C-C in C#CC(C)CCC(C)=O 523.0, Br-H in Br 364.7; formed C-Br in CC(=O)CCC(C)Br 305.5, C-H in C#C 557.2; ΔH 887.7 - 862.7 = 25.0 kJ/mol